**Enthalpies of homolysis of C#CC1CN(F)CCO1, computed (gas phase, 298.15 K, some bonds left out, ±2 kJ/mol)**

bond: radicals formed | enthalpy of homolysis (kJ/mol)
C-C: [C]#C + FN1C[CH]OCC1 | 500
F-N: C#CC1C[N]CCO1 + [F] | 295
C-H: [C]#CC1CN(F)CCO1 + [H] | 558
C-H: C#C[C]1CN(F)CCO1 + [H] | 362
C-H: C#CC1CN(F)C[CH]O1 + [H] | 408